Calculated positions (Å) and forces (kJ/mol/Å, ±0.9), one bond to hydrogen stretched or pressed. Atoms in the order of the SMILES, hydrogens last

molecule	bond	relaxed length (Å)	length (Å)	force on H, away from its neighbour (kJ/mol/Å)	energy above the relaxed shape (kJ/mol)
CC(=C=O)C1CCC1	C1–H11	1.088	1.001	360.3	14.4

CC(=C=O)C1CCC1

18
positions, forces
C -1.428 0.712 1.412 304.0 22.2 -154.4
C -1.250 -0.399 0.410 4.0 0.8 -1.7
C -2.197 -1.298 0.257 2.7 3.3 0.2
O -3.032 -2.100 0.112 -2.2 -2.4 -0.8
C -0.003 -0.520 -0.418 -0.6 -0.7 0.6
C 1.381 -0.526 0.278 1.7 -1.0 -1.8
C 1.934 0.247 -0.939 -1.6 0.6 0.6
C 0.488 0.690 -1.252 0.5 0.6 -2.4
H -1.369 1.687 0.927 6.5 -0.7 -2.5
H -0.656 0.670 2.181 5.1 1.6 -4.0
H -2.317 0.651 1.868 -320.2 -23.2 163.5
H -0.073 -1.391 -1.071 0.6 0.2 0.3
H 1.816 -1.491 0.529 0.0 0.4 0.2
H 1.373 0.107 1.165 -0.7 -0.1 0.8
H 2.311 -0.434 -1.700 0.1 -0.7 -0.8
H 2.673 1.022 -0.756 0.3 -0.1 0.5
H 0.255 1.629 -0.750 -0.5 -0.6 0.1
H 0.171 0.751 -2.291 0.2 -0.2 1.6